**Deprotonation enthalpies (calculated, gas phase, 298.15 K, ±0.6 kcal/mol)**

CC(=O)CCc1cccc(C#N)c1:

ion formed: atom, deprotonation enthalpy (kcal/mol)
CC(=O)[CH-]Cc1cccc(C#N)c1: C, 353.1
[CH2-]C(=O)CCc1cccc(C#N)c1: C, 356.0

O=C(O)CNC[N+](=O)[O-]:

O=C([O-])CNC[N+](=O)[O-]: O, 333.1
O=C(O)CN[CH-][N+](=O)[O-]: C, 335.5
O=C(O)[CH-]NC[N+](=O)[O-]: C, 357.3

N#Cc1cc2cccc(C(=O)O)c2[nH]1:

N#Cc1cc2cccc(C(=O)[O-])c2[nH]1: O, 326.8
N#Cc1cc2cccc(C(=O)O)c2[n-]1: N, 335.2

OCCCc1cccc(C2CC2)c1:

[O-]CCCc1cccc(C2CC2)c1: O, 367.4

CS(=O)(=O)N1CCOC(Cc2ccccc2)C1:

[CH2-]S(=O)(=O)N1CCOC(Cc2ccccc2)C1: C, 361.9

CC(=O)NC1CCN(NC(C)=O)C(=O)C1:

CC(=O)[N-]N1CCC(NC(C)=O)CC1=O: N, 337.4
CC(=O)[N-]C1CCN(NC(C)=O)C(=O)C1: N, 350.4
[CH2-]C(=O)NN1CCC(NC(C)=O)CC1=O: C, 355.3
CC(=O)NC1[CH-]C(=O)N(NC(C)=O)CC1: C, 356.3
[CH2-]C(=O)NC1CCN(NC(C)=O)C(=O)C1: C, 371.0

COC(=O)c1cccc(S(=O)(=O)NCC#N)c1:

COC(=O)c1cccc(S(=O)(=O)[N-]CC#N)c1: N, 327.9
COC(=O)c1cccc(S(=O)(=O)N[CH-]C#N)c1: C, 349.8